Calculated enthalpies of homolysis (isolated molecules, 298.15 K, machine-learned potential, ±0.5 kcal/mol):

N#Cc1cccc(OCc2ccccc2)c1

bond	radicals formed	enthalpy of homolysis (kcal/mol)
C-O	N#Cc1cccc([O])c1 + [CH2]c1ccccc1	57.3
C-H	N#Cc1cccc(O[CH]c2ccccc2)c1 + [H]	85.8
C-C	[CH2]Oc1cccc(C#N)c1 + [c]1ccccc1	101.2
C-O	N#Cc1c[c]ccc1 + [O]Cc1ccccc1	102.9
C-H	N#Cc1cccc(OCc2[c]cccc2)c1 + [H]	112.7
C-H	N#Cc1cccc(OCc2c[c]ccc2)c1 + [H]	112.9
C-H	N#Cc1cc[c]c(OCc2ccccc2)c1 + [H]	113.1
C-H	N#Cc1cccc(OCc2cc[c]cc2)c1 + [H]	113.1
C-H	N#Cc1c[c]cc(OCc2ccccc2)c1 + [H]	113.3
C-H	N#Cc1[c]c(OCc2ccccc2)ccc1 + [H]	113.9
C-H	N#Cc1[c]ccc(OCc2ccccc2)c1 + [H]	115.4
C-C	[C]#N + [c]1cccc(OCc2ccccc2)c1	133.9

C=C(C=CC1CC1)NC(C)=O

bond	radicals formed	enthalpy of homolysis (kcal/mol)
C-N	C=C([NH])C=CC1CC1 + C[C]=O	82.2
C-C	C=C(C=CC1CC1)N[C]=O + [CH3]	87.6
C-H	C=C(C=C[C]1CC1)NC(C)=O + [H]	90.7
N-H	C=C(C=CC1CC1)[N]C(C)=O + [H]	95.2
C-N	C=[C]C=CC1CC1 + CC([NH])=O	96.2
C-H	[CH2]C(=O)NC(=C)C=CC1CC1 + [H]	97.8
C-H	C=C(C=[C]C1CC1)NC(C)=O + [H]	104.5
C-H	C=C([C]=CC1CC1)NC(C)=O + [H]	104.5
C-C	[CH]=CC(=C)NC(C)=O + [CH]1CC1	108.7
C-H	C=C(C=CC1[CH]C1)NC(C)=O + [H]	108.8
C-C	C=[C]NC(C)=O + [CH]=CC1CC1	111.6
C-H	[CH]=C(C=CC1CC1)NC(C)=O + [H]	114.1

CC(=CCN)N(C)C

bond	radicals formed	enthalpy of homolysis (kcal/mol)
C-N	C[N]C(C)=CCN + [CH3]	65.0
C-N	[CH2]C=C(C)N(C)C + [NH2]	68.0
C-H	CC(=C[CH]N)N(C)C + [H]	77.7
C-H	[CH2]C(=CCN)N(C)C + [H]	88.8
C-N	C[C]=CCN + C[N]C	89.9
C-H	[CH2]N(C)C(C)=CCN + [H]	90.1
C-C	[CH]=C(C)N(C)C + [CH2]N	92.0
C-C	[CH3] + CN(C)[C]=CCN	94.3
N-H	CC(=CC[NH])N(C)C + [H]	100.0
C-H	CC(=[C]CN)N(C)C + [H]	108.2